Computed bond strengths (isolated molecules, 298.15 K, ±2 kJ/mol):

**CCNC(=O)C(N)Cl**

bond  radicals formed                             bond dissociation enthalpy (kJ/mol)
C-Cl  CCNC(=O)[CH]N + chlorine atom ([Cl])        308.5
C-C   CCN[C]=O + N[CH]Cl                          346.5
C-N   CCNC(=O)[CH]Cl + amino radical ([NH2])      348.6
C-C   methyl radical ([CH3]) + [CH2]NC(=O)C(N)Cl  351.3
C-H   CCNC(=O)[C](N)Cl + hydrogen atom ([H])      353.6
C-H   C[CH]NC(=O)C(N)Cl + hydrogen atom ([H])     388.9
C-N   ethyl radical ([CH2]C) + [NH]C(=O)C(N)Cl    406.8
C-N   CC[NH] + NC(Cl)[C]=O                        417.5
C-H   [CH2]CNC(=O)C(N)Cl + hydrogen atom ([H])    426.8
N-H   CCNC(=O)C([NH])Cl + hydrogen atom ([H])     433.8
N-H   CC[N]C(=O)C(N)Cl + hydrogen atom ([H])      449.2

**O=C(NCCO)OCCO**

bond  radicals formed                             bond dissociation enthalpy (kJ/mol)
C-C   [CH2]NC(=O)OCCO + [CH2]O                    341.8
C-C   [CH2]OC(=O)NCCO + [CH2]O                    366.2
C-O   [O]C(=O)NCCO + [CH2]CO                      379.4
C-H   O=C(NCCO)OC[CH]O + hydrogen atom ([H])      381.4
C-H   O=C(N[CH]CO)OCCO + hydrogen atom ([H])      394.4
C-H   O=C(NC[CH]O)OCCO + hydrogen atom ([H])      396.1
C-O   [CH2]CNC(=O)OCCO + hydroxyl radical ([OH])  399.3
C-O   [CH2]COC(=O)NCCO + hydroxyl radical ([OH])  400.1
C-N   [NH]C(=O)OCCO + [CH2]CO                     411.5
C-O   O=[C]NCCO + [O]CCO                          417.3
C-H   O=C(NCCO)O[CH]CO + hydrogen atom ([H])      417.7
C-N   O=[C]OCCO + [NH]CCO                         425.7
O-H   [O]CCNC(=O)OCCO + hydrogen atom ([H])       439.6
O-H   [O]CCOC(=O)NCCO + hydrogen atom ([H])       445.4
N-H   O=C([N]CCO)OCCO + hydrogen atom ([H])       450.1

**CN(C)c1cc(N)on1**

bond  radicals formed                            bond dissociation enthalpy (kJ/mol)
C-N   methyl radical ([CH3]) + C[N]c1cc(N)on1    313.9
N-H   CN(C)c1cc([NH])on1 + hydrogen atom ([H])   361.6
C-H   [CH2]N(C)c1cc(N)on1 + hydrogen atom ([H])  384.1
C-N   C[N]C + Nc1c[c]no1                         425.9
C-N   CN(C)c1c[c]on1 + amino radical ([NH2])     467.8
C-H   CN(C)c1[c]c(N)on1 + hydrogen atom ([H])    505.2